## Computed bond lengths and angles (gas phase, atoms numbered as in the SMILES, hydrogens last)

### O=C(Oc1ccnc(B(O)O)c1)[C@@H]1CC[C@@H](S)C[C@H]1O

| bond | length (Å) |
| --- | --- |
| O1=C2 | 1.198 |
| C2-O3 | 1.363 |
| O3-C4 | 1.384 |
| C4:C5 | 1.385 |
| C5:C6 | 1.391 |
| C6:N7 | 1.332 |
| N7:C8 | 1.349 |
| C8-B9 | 1.573 |
| B9-O10 | 1.359 |
| B9-O11 | 1.354 |
| C8:C12 | 1.392 |
| C2-C13 | 1.507 |
| C13-C14 | 1.532 |
| C14-C15 | 1.525 |
| C15-C16 | 1.524 |
| C16-S17 | 1.815 |
| C16-C18 | 1.524 |
| C18-C19 | 1.522 |
| C19-O20 | 1.421 |
| C12:C4 | 1.384 |
| C19-C13 | 1.519 |

| angle | value (degrees) |
| --- | --- |
| O1-C2-O3 | 124.2 |
| O1-C2-C13 | 125.1 |
| O3-C2-C13 | 110.7 |
| C2-O3-C4 | 119.0 |
| O3-C4-C5 | 122.8 |
| O3-C4-C12 | 117.1 |
| C5-C4-C12 | 119.9 |
| C4-C5-C6 | 117.3 |
| C5-C6-N7 | 124.0 |
| C6-N7-C8 | 117.9 |
| N7-C8-B9 | 114.3 |
| N7-C8-C12 | 122.2 |
| B9-C8-C12 | 123.5 |
| C8-B9-O10 | 119.6 |

### O=C(Oc1ccnc2ccccc12)N1CCCCC1

| bond | length (Å) |
| --- | --- |
| O1=C2 | 1.207 |
| C2-O3 | 1.376 |
| O3-C4 | 1.374 |
| C4:C5 | 1.367 |
| C5:C6 | 1.412 |
| C6:N7 | 1.313 |
| N7:C8 | 1.363 |
| C8:C9 | 1.416 |
| C9:C10 | 1.370 |
| C10:C11 | 1.413 |
| C11:C12 | 1.371 |
| C12:C13 | 1.416 |
| C2-N14 | 1.353 |
| N14-C15 | 1.457 |
| C15-C16 | 1.524 |
| C16-C17 | 1.527 |
| C17-C18 | 1.527 |
| C18-C19 | 1.524 |
| C13:C4 | 1.417 |
| C19-N14 | 1.458 |
| C13:C8 | 1.417 |

| angle | value (degrees) |
| --- | --- |
| O1-C2-O3 | 123.8 |
| O1-C2-N14 | 126.0 |
| O3-C2-N14 | 110.2 |
| C2-O3-C4 | 119.9 |
| O3-C4-C5 | 124.6 |
| O3-C4-C13 | 115.3 |
| C5-C4-C13 | 120.0 |
| C4-C5-C6 | 117.7 |
| C5-C6-N7 | 125.2 |
| C6-N7-C8 | 116.9 |
| N7-C8-C9 | 118.0 |
| N7-C8-C13 | 123.1 |
| C9-C8-C13 | 118.8 |
| C8-C9-C10 | 120.5 |

### O=C(Oc1ccncc1)[C@@]12CCCC[C@H]1CSCC2

| bond | length (Å) |
| --- | --- |
| O1=C2 | 1.199 |
| C2-O3 | 1.371 |
| O3-C4 | 1.382 |
| C4:C5 | 1.385 |
| C5:C6 | 1.390 |
| C6:N7 | 1.335 |
| N7:C8 | 1.334 |
| C8:C9 | 1.389 |
| C2-C10 | 1.522 |
| C10-C11 | 1.538 |
| C11-C12 | 1.524 |
| C12-C13 | 1.524 |
| C13-C14 | 1.525 |
| C14-C15 | 1.531 |
| C15-C16 | 1.526 |
| C16-S17 | 1.807 |
| S17-C18 | 1.805 |
| C18-C19 | 1.521 |
| C9:C4 | 1.384 |
| C15-C10 | 1.544 |
| C19-C10 | 1.539 |

| angle | value (degrees) |
| --- | --- |
| O1-C2-O3 | 122.5 |
| O1-C2-C10 | 127.7 |
| O3-C2-C10 | 109.8 |
| C2-O3-C4 | 119.1 |
| O3-C4-C5 | 123.0 |
| O3-C4-C9 | 117.2 |
| C5-C4-C9 | 119.8 |
| C4-C5-C6 | 117.3 |
| C5-C6-N7 | 124.4 |
| C6-N7-C8 | 116.7 |
| N7-C8-C9 | 123.9 |
| C8-C9-C4 | 117.8 |
| C2-C10-C11 | 108.8 |
| C2-C10-C15 | 111.8 |

### O=C(Oc1ccncc1)[C@@]12CCCCC[C@@]13CCC[C@H]3OCC2

| bond | length (Å) |
| --- | --- |
| O1=C2 | 1.198 |
| C2-O3 | 1.370 |
| O3-C4 | 1.380 |
| C4:C5 | 1.386 |
| C5:C6 | 1.389 |
| C6:N7 | 1.336 |
| N7:C8 | 1.334 |
| C8:C9 | 1.389 |
| C2-C10 | 1.524 |
| C10-C11 | 1.553 |
| C11-C12 | 1.532 |
| C12-C13 | 1.524 |
| C13-C14 | 1.522 |
| C14-C15 | 1.527 |
| C15-C16 | 1.545 |
| C16-C17 | 1.540 |
| C17-C18 | 1.524 |
| C18-C19 | 1.535 |
| C19-C20 | 1.535 |
| C20-O21 | 1.413 |
| O21-C22 | 1.421 |
| C22-C23 | 1.531 |
| C9:C4 | 1.384 |
| C16-C10 | 1.569 |
| C23-C10 | 1.537 |
| C20-C16 | 1.557 |

| angle | value (degrees) |
| --- | --- |
| O1-C2-O3 | 122.2 |
| O1-C2-C10 | 126.0 |
| O3-C2-C10 | 111.5 |
| C2-O3-C4 | 119.2 |
| O3-C4-C5 | 123.0 |
| O3-C4-C9 | 117.1 |
| C5-C4-C9 | 119.7 |
| C4-C5-C6 | 117.3 |
| C5-C6-N7 | 124.5 |
| C6-N7-C8 | 116.7 |
| N7-C8-C9 | 124.0 |
| C8-C9-C4 | 117.9 |
| C2-C10-C11 | 105.7 |
| C2-C10-C16 | 114.1 |

### O=C(Oc1ccncc1)[C@@]12CCCCC[C@]13CCC[C@@H]3OCC2

| bond | length (Å) |
| --- | --- |
| O1=C2 | 1.199 |
| C2-O3 | 1.367 |
| O3-C4 | 1.384 |
| C4:C5 | 1.385 |
| C5:C6 | 1.389 |
| C6:N7 | 1.336 |
| N7:C8 | 1.334 |
| C8:C9 | 1.390 |
| C2-C10 | 1.522 |
| C10-C11 | 1.544 |
| C11-C12 | 1.525 |
| C12-C13 | 1.524 |
| C13-C14 | 1.528 |
| C14-C15 | 1.529 |
| C15-C16 | 1.550 |
| C16-C17 | 1.549 |
| C17-C18 | 1.543 |
| C18-C19 | 1.542 |
| C19-C20 | 1.518 |
| C20-O21 | 1.421 |
| O21-C22 | 1.412 |
| C22-C23 | 1.513 |
| C9:C4 | 1.383 |
| C16-C10 | 1.558 |
| C23-C10 | 1.551 |
| C20-C16 | 1.551 |

| angle | value (degrees) |
| --- | --- |
| O1-C2-O3 | 122.5 |
| O1-C2-C10 | 124.6 |
| O3-C2-C10 | 112.8 |
| C2-O3-C4 | 118.6 |
| O3-C4-C5 | 122.6 |
| O3-C4-C9 | 117.4 |
| C5-C4-C9 | 119.9 |
| C4-C5-C6 | 117.3 |
| C5-C6-N7 | 124.3 |
| C6-N7-C8 | 116.8 |
| N7-C8-C9 | 123.9 |
| C8-C9-C4 | 117.7 |
| C2-C10-C11 | 107.8 |
| C2-C10-C16 | 115.2 |

### O=C(Oc1ccncc1)[C@@]12CCCCC[C@]13CCC[C@H]3OCC2

| bond | length (Å) |
| --- | --- |
| O1=C2 | 1.201 |
| C2-O3 | 1.356 |
| O3-C4 | 1.379 |
| C4:C5 | 1.386 |
| C5:C6 | 1.388 |
| C6:N7 | 1.336 |
| N7:C8 | 1.335 |
| C8:C9 | 1.391 |
| C2-C10 | 1.534 |
| C10-C11 | 1.535 |
| C11-C12 | 1.533 |
| C12-C13 | 1.532 |
| C13-C14 | 1.534 |
| C14-C15 | 1.539 |
| C15-C16 | 1.544 |
| C16-C17 | 1.548 |
| C17-C18 | 1.563 |
| C18-C19 | 1.555 |
| C19-C20 | 1.508 |
| C20-O21 | 1.400 |
| O21-C22 | 1.434 |
| C22-C23 | 1.544 |
| C9:C4 | 1.386 |
| C16-C10 | 1.563 |
| C23-C10 | 1.549 |
| C20-C16 | 1.546 |

| angle | value (degrees) |
| --- | --- |
| O1-C2-O3 | 123.1 |
| O1-C2-C10 | 123.0 |
| O3-C2-C10 | 113.5 |
| C2-O3-C4 | 121.0 |
| O3-C4-C5 | 115.6 |
| O3-C4-C9 | 124.5 |
| C5-C4-C9 | 119.8 |
| C4-C5-C6 | 117.9 |
| C5-C6-N7 | 123.9 |
| C6-N7-C8 | 116.6 |
| N7-C8-C9 | 124.6 |
| C8-C9-C4 | 117.1 |
| C2-C10-C11 | 107.1 |
| C2-C10-C16 | 117.3 |